## Enthalpies of homolysis (calculated, gas phase, 298.15 K, machine-learned potential, ±2 kJ/mol)

### CC(CC=O)C(C)(C)C

{"bond": "C-H", "radicals_formed": "[CH2]C(CC=O)C(C)(C)C + [H]", "enthalpy_of_homolysis_kj_per_mol": 425.2}
{"bond": "C-H", "radicals_formed": "[CH2]C(C)(C)C(C)CC=O + [H]", "enthalpy_of_homolysis_kj_per_mol": 423.4}
{"bond": "C-H", "radicals_formed": "C[C](CC=O)C(C)(C)C + [H]", "enthalpy_of_homolysis_kj_per_mol": 405.2}
{"bond": "C-H", "radicals_formed": "CC([CH]C=O)C(C)(C)C + [H]", "enthalpy_of_homolysis_kj_per_mol": 374.5}
{"bond": "C-H", "radicals_formed": "CC(C[C]=O)C(C)(C)C + [H]", "enthalpy_of_homolysis_kj_per_mol": 372.5}
{"bond": "C-C", "radicals_formed": "[CH3] + CC(C)(C)[CH]CC=O", "enthalpy_of_homolysis_kj_per_mol": 363.6}
{"bond": "C-C", "radicals_formed": "C[C](C)C(C)CC=O + [CH3]", "enthalpy_of_homolysis_kj_per_mol": 358.6}
{"bond": "C-C", "radicals_formed": "[CH2]C(C)C(C)(C)C + [CH]=O", "enthalpy_of_homolysis_kj_per_mol": 348.0}
{"bond": "C-C", "radicals_formed": "C[CH]CC=O + C[C](C)C", "enthalpy_of_homolysis_kj_per_mol": 345.5}
{"bond": "C-C", "radicals_formed": "C[CH]C(C)(C)C + [CH2]C=O", "enthalpy_of_homolysis_kj_per_mol": 333.9}

### CC(CC=O)C(F)(F)F

{"bond": "C-F", "radicals_formed": "CC(CC=O)[C](F)F + [F]", "enthalpy_of_homolysis_kj_per_mol": 535.2}
{"bond": "C-H", "radicals_formed": "[CH2]C(CC=O)C(F)(F)F + [H]", "enthalpy_of_homolysis_kj_per_mol": 431.2}
{"bond": "C-H", "radicals_formed": "C[C](CC=O)C(F)(F)F + [H]", "enthalpy_of_homolysis_kj_per_mol": 420.0}
{"bond": "C-C", "radicals_formed": "C[CH]CC=O + F[C](F)F", "enthalpy_of_homolysis_kj_per_mol": 418.3}
{"bond": "C-H", "radicals_formed": "CC([CH]C=O)C(F)(F)F + [H]", "enthalpy_of_homolysis_kj_per_mol": 386.5}
{"bond": "C-C", "radicals_formed": "[CH3] + O=CC[CH]C(F)(F)F", "enthalpy_of_homolysis_kj_per_mol": 384.3}
{"bond": "C-H", "radicals_formed": "CC(C[C]=O)C(F)(F)F + [H]", "enthalpy_of_homolysis_kj_per_mol": 376.8}
{"bond": "C-C", "radicals_formed": "[CH2]C(C)C(F)(F)F + [CH]=O", "enthalpy_of_homolysis_kj_per_mol": 353.1}
{"bond": "C-C", "radicals_formed": "C[CH]C(F)(F)F + [CH2]C=O", "enthalpy_of_homolysis_kj_per_mol": 349.5}

### CC(CC=O)C(N)=O

{"bond": "N-H", "radicals_formed": "CC(CC=O)C([NH])=O + [H]", "enthalpy_of_homolysis_kj_per_mol": 470.5}
{"bond": "C-H", "radicals_formed": "[CH2]C(CC=O)C(N)=O + [H]", "enthalpy_of_homolysis_kj_per_mol": 427.9}
{"bond": "C-N", "radicals_formed": "CC([C]=O)CC=O + [NH2]", "enthalpy_of_homolysis_kj_per_mol": 420.0}
{"bond": "C-H", "radicals_formed": "C[C](CC=O)C(N)=O + [H]", "enthalpy_of_homolysis_kj_per_mol": 390.9}
{"bond": "C-H", "radicals_formed": "CC(C[C]=O)C(N)=O + [H]", "enthalpy_of_homolysis_kj_per_mol": 378.3}
{"bond": "C-H", "radicals_formed": "CC([CH]C=O)C(N)=O + [H]", "enthalpy_of_homolysis_kj_per_mol": 376.2}
{"bond": "C-C", "radicals_formed": "C[CH]CC=O + N[C]=O", "enthalpy_of_homolysis_kj_per_mol": 365.9}
{"bond": "C-C", "radicals_formed": "[CH2]C(C)C(N)=O + [CH]=O", "enthalpy_of_homolysis_kj_per_mol": 360.5}
{"bond": "C-C", "radicals_formed": "[CH3] + NC(=O)[CH]CC=O", "enthalpy_of_homolysis_kj_per_mol": 355.7}
{"bond": "C-C", "radicals_formed": "C[CH]C(N)=O + [CH2]C=O", "enthalpy_of_homolysis_kj_per_mol": 325.0}

### CC(CC=O)C1CCC1

{"bond": "C-H", "radicals_formed": "[CH2]C(CC=O)C1CCC1 + [H]", "enthalpy_of_homolysis_kj_per_mol": 426.9}
{"bond": "C-H", "radicals_formed": "CC(CC=O)C1[CH]CC1 + [H]", "enthalpy_of_homolysis_kj_per_mol": 420.3}
{"bond": "C-H", "radicals_formed": "CC(CC=O)C1C[CH]C1 + [H]", "enthalpy_of_homolysis_kj_per_mol": 418.7}
{"bond": "C-H", "radicals_formed": "CC(CC=O)[C]1CCC1 + [H]", "enthalpy_of_homolysis_kj_per_mol": 413.5}
{"bond": "C-H", "radicals_formed": "C[C](CC=O)C1CCC1 + [H]", "enthalpy_of_homolysis_kj_per_mol": 406.8}
{"bond": "C-H", "radicals_formed": "CC([CH]C=O)C1CCC1 + [H]", "enthalpy_of_homolysis_kj_per_mol": 378.1}
{"bond": "C-C", "radicals_formed": "C[CH]CC=O + [CH]1CCC1", "enthalpy_of_homolysis_kj_per_mol": 374.8}
{"bond": "C-H", "radicals_formed": "CC(C[C]=O)C1CCC1 + [H]", "enthalpy_of_homolysis_kj_per_mol": 372.2}
{"bond": "C-C", "radicals_formed": "[CH3] + O=CC[CH]C1CCC1", "enthalpy_of_homolysis_kj_per_mol": 370.2}
{"bond": "C-C", "radicals_formed": "[CH2]C(C)C1CCC1 + [CH]=O", "enthalpy_of_homolysis_kj_per_mol": 351.4}
{"bond": "C-C", "radicals_formed": "C[CH]C1CCC1 + [CH2]C=O", "enthalpy_of_homolysis_kj_per_mol": 341.2}

### CC(CC=O)C1CO1

{"bond": "C-H", "radicals_formed": "CC(CC=O)C1[CH]O1 + [H]", "enthalpy_of_homolysis_kj_per_mol": 435.4}
{"bond": "C-H", "radicals_formed": "CC(CC=O)[C]1CO1 + [H]", "enthalpy_of_homolysis_kj_per_mol": 429.2}
{"bond": "C-H", "radicals_formed": "[CH2]C(CC=O)C1CO1 + [H]", "enthalpy_of_homolysis_kj_per_mol": 427.6}
{"bond": "C-C", "radicals_formed": "C[CH]CC=O + [CH]1CO1", "enthalpy_of_homolysis_kj_per_mol": 398.7}
{"bond": "C-H", "radicals_formed": "C[C](CC=O)C1CO1 + [H]", "enthalpy_of_homolysis_kj_per_mol": 397.3}
{"bond": "C-H", "radicals_formed": "CC([CH]C=O)C1CO1 + [H]", "enthalpy_of_homolysis_kj_per_mol": 382.2}
{"bond": "C-H", "radicals_formed": "CC(C[C]=O)C1CO1 + [H]", "enthalpy_of_homolysis_kj_per_mol": 373.7}
{"bond": "C-C", "radicals_formed": "[CH3] + O=CC[CH]C1CO1", "enthalpy_of_homolysis_kj_per_mol": 364.3}
{"bond": "C-C", "radicals_formed": "[CH2]C(C)C1CO1 + [CH]=O", "enthalpy_of_homolysis_kj_per_mol": 352.0}
{"bond": "C-C", "radicals_formed": "C[CH]C1CO1 + [CH2]C=O", "enthalpy_of_homolysis_kj_per_mol": 333.0}

### CC(CC=O)CC(=O)O

{"bond": "C-O", "radicals_formed": "CC(C[C]=O)CC=O + [OH]", "enthalpy_of_homolysis_kj_per_mol": 459.5}
{"bond": "O-H", "radicals_formed": "CC(CC=O)CC([O])=O + [H]", "enthalpy_of_homolysis_kj_per_mol": 458.0}
{"bond": "C-H", "radicals_formed": "[CH2]C(CC=O)CC(=O)O + [H]", "enthalpy_of_homolysis_kj_per_mol": 427.8}
{"bond": "C-H", "radicals_formed": "C[C](CC=O)CC(=O)O + [H]", "enthalpy_of_homolysis_kj_per_mol": 407.1}
{"bond": "C-H", "radicals_formed": "CC([CH]C(=O)O)CC=O + [H]", "enthalpy_of_homolysis_kj_per_mol": 398.1}
{"bond": "C-C", "radicals_formed": "[CH2]C(C)CC=O + O=[C]O", "enthalpy_of_homolysis_kj_per_mol": 390.7}
{"bond": "C-H", "radicals_formed": "CC([CH]C=O)CC(=O)O + [H]", "enthalpy_of_homolysis_kj_per_mol": 382.8}
{"bond": "C-H", "radicals_formed": "CC(C[C]=O)CC(=O)O + [H]", "enthalpy_of_homolysis_kj_per_mol": 373.5}
{"bond": "C-C", "radicals_formed": "[CH3] + O=CC[CH]CC(=O)O", "enthalpy_of_homolysis_kj_per_mol": 372.5}
{"bond": "C-C", "radicals_formed": "C[CH]CC=O + [CH2]C(=O)O", "enthalpy_of_homolysis_kj_per_mol": 354.9}
{"bond": "C-C", "radicals_formed": "[CH2]C(C)CC(=O)O + [CH]=O", "enthalpy_of_homolysis_kj_per_mol": 351.7}
{"bond": "C-C", "radicals_formed": "C[CH]CC(=O)O + [CH2]C=O", "enthalpy_of_homolysis_kj_per_mol": 341.6}

### CC(CC=O)CC1CC1

{"bond": "C-H", "radicals_formed": "CC(CC=O)CC1[CH]C1 + [H]", "enthalpy_of_homolysis_kj_per_mol": 455.3}
{"bond": "C-H", "radicals_formed": "CC(CC=O)C[C]1CC1 + [H]", "enthalpy_of_homolysis_kj_per_mol": 441.6}
{"bond": "C-H", "radicals_formed": "[CH2]C(CC=O)CC1CC1 + [H]", "enthalpy_of_homolysis_kj_per_mol": 426.5}
{"bond": "C-C", "radicals_formed": "[CH2]C(C)CC=O + [CH]1CC1", "enthalpy_of_homolysis_kj_per_mol": 412.3}
{"bond": "C-H", "radicals_formed": "CC([CH]C1CC1)CC=O + [H]", "enthalpy_of_homolysis_kj_per_mol": 410.6}
{"bond": "C-H", "radicals_formed": "C[C](CC=O)CC1CC1 + [H]", "enthalpy_of_homolysis_kj_per_mol": 406.0}
{"bond": "C-H", "radicals_formed": "CC([CH]C=O)CC1CC1 + [H]", "enthalpy_of_homolysis_kj_per_mol": 377.6}
{"bond": "C-H", "radicals_formed": "CC(C[C]=O)CC1CC1 + [H]", "enthalpy_of_homolysis_kj_per_mol": 372.6}
{"bond": "C-C", "radicals_formed": "[CH3] + O=CC[CH]CC1CC1", "enthalpy_of_homolysis_kj_per_mol": 370.5}
{"bond": "C-C", "radicals_formed": "C[CH]CC=O + [CH2]C1CC1", "enthalpy_of_homolysis_kj_per_mol": 356.1}
{"bond": "C-C", "radicals_formed": "[CH2]C(C)CC1CC1 + [CH]=O", "enthalpy_of_homolysis_kj_per_mol": 352.2}
{"bond": "C-C", "radicals_formed": "C[CH]CC1CC1 + [CH2]C=O", "enthalpy_of_homolysis_kj_per_mol": 340.8}

### CC(CC=O)CC=O

{"bond": "C-H", "radicals_formed": "[CH2]C(CC=O)CC=O + [H]", "enthalpy_of_homolysis_kj_per_mol": 426.9}
{"bond": "C-H", "radicals_formed": "C[C](CC=O)CC=O + [H]", "enthalpy_of_homolysis_kj_per_mol": 405.0}
{"bond": "C-H", "radicals_formed": "CC([CH]C=O)CC=O + [H]", "enthalpy_of_homolysis_kj_per_mol": 378.8}
{"bond": "C-H", "radicals_formed": "CC(C[C]=O)CC=O + [H]", "enthalpy_of_homolysis_kj_per_mol": 374.4}
{"bond": "C-C", "radicals_formed": "[CH3] + O=CC[CH]CC=O", "enthalpy_of_homolysis_kj_per_mol": 369.8}
{"bond": "C-C", "radicals_formed": "[CH2]C(C)CC=O + [CH]=O", "enthalpy_of_homolysis_kj_per_mol": 350.8}
{"bond": "C-C", "radicals_formed": "C[CH]CC=O + [CH2]C=O", "enthalpy_of_homolysis_kj_per_mol": 340.3}